# Geometry of CCO[C@@]12OCOC[C@H]1O[C@@H](C(F)(F)F)S2, C8H11F3O4S, calculated (gas phase, Å, at the energy minimum)

Rotational constants (GHz): 0.772, 0.382, 0.332

27
CCO[C@@]12OCOC[C@H]1O[C@@H](C(F)(F)F)S2 C8H11F3O4S
C 1.649 -0.979 0.765
H 0.778 -1.744 -1.922
H -2.535 -0.353 -2.224
H -1.327 3.114 0.495
C 0.678 -0.839 -2.527
F -2.426 1.976 2.551
S 0.803 2.020 0.211
H 1.271 -0.894 -3.432
C -0.964 2.110 0.724
H 0.683 -1.917 2.432
H -1.531 -1.370 -1.154
C -1.030 0.734 -1.100
C -1.135 1.901 2.221
F -0.673 0.731 2.641
C 1.409 -2.167 1.661
H 2.369 -1.208 -0.023
H 2.018 -0.122 1.332
O 0.392 -0.635 0.178
H 1.031 -3.012 1.088
O 1.202 0.270 -1.789
H 2.340 -2.464 2.141
C 0.402 0.465 -0.660
O -0.651 -0.659 -2.915
C -1.543 -0.497 -1.808
H -0.994 1.548 -1.828
O -1.725 1.126 0.059
F -0.490 2.866 2.884